# Geometry and vibrations of CO[C@H]1C[C@H]2CCNC[C@H]2CO1, C9H17NO2 (calculated, gas phase, Å, at the energy minimum)

Frequencies (harmonic, cm-1): 80, 114, 123, 173, 187, 263, 265, 303, 315, 358, 377, 426, 460, 525, 546, 612, 648, 721, 778, 825, 836, 859, 906, 928, 938, 980, 998, 1018, 1030, 1044, 1075, 1085, 1110, 1138, 1174, 1177, 1179, 1187, 1206, 1232, 1246, 1266, 1300, 1302, 1317, 1351, 1355, 1366, 1381, 1385, 1398, 1399, 1410, 1420, 1434, 1477, 1478, 1483, 1490, 1497, 1497, 1499, 1514, 1522, 3001, 3013, 3013, 3018, 3022, 3023, 3029, 3035, 3047, 3071, 3084, 3087, 3094, 3097, 3100, 3147, 3514
Zero-point energy: 164.9 kcal/mol
Entropy at 298.15 K (vibrations below 60 cm^-1 counted as 60): 423.5 J/(mol K)
Rotational constants (GHz): 1.638, 0.694, 0.650

29
C9H17NO2
C -0.896 0.295 0.867
O -0.566 -0.008 -2.169
H -0.930 2.004 -2.169
H -1.678 2.126 0.062
C -0.578 1.221 -1.490
C 0.543 0.760 1.128
C 1.331 0.784 -0.170
H 0.061 -0.917 -3.861
H -2.009 -1.525 0.574
H 0.753 0.114 3.161
H -0.491 -1.483 -0.299
H 2.272 0.157 2.284
C -1.493 1.107 -0.283
H -2.446 0.685 -0.605
N 1.113 -1.545 1.989
H -0.805 -1.763 2.727
H -0.295 -3.032 1.625
H -1.481 0.513 1.768
H 2.325 1.198 -0.008
C -0.962 -1.218 0.648
C 1.216 -0.106 2.196
H -0.342 0.803 -4.061
O 0.719 1.635 -1.136
C 0.125 0.066 -3.403
H 0.510 1.791 1.495
H 1.661 -1.818 1.182
C -0.273 -1.955 1.790
H 1.171 0.337 -3.256
H 1.442 -0.222 -0.586